Geometry and vibrations (calculated, gas phase, Å, at the energy minimum)

CP(C)[C@@H]1C[C@H]1[Si](C)(C)C, C8H19PSi

29
CP(C)[C@@H]1C[C@H]1[Si](C)(C)C C8H19PSi
H -3.157 -2.803 0.092
H -3.076 -1.686 1.470
H -0.942 -0.987 2.735
H 2.780 2.647 -1.907
P -0.847 -2.430 0.743
H 1.275 -1.199 -0.712
H -0.054 3.506 -0.931
C 1.717 1.633 1.036
C 0.499 -0.442 -0.795
C -0.340 -1.835 2.406
C -0.369 2.466 -1.036
H -2.840 -3.428 1.710
C -0.816 -0.853 -0.147
H -1.419 -0.051 0.271
H 2.548 0.963 1.267
H 3.282 0.965 -1.743
H 0.938 1.463 1.781
H 2.078 1.410 -2.950
C 2.427 1.615 -1.938
H -0.750 2.339 -2.050
H -0.443 -2.643 3.130
H -1.195 2.302 -0.343
C -0.674 -0.866 -1.643
Si 1.069 1.322 -0.689
H -1.207 -0.106 -2.198
H 2.075 2.657 1.152
H 0.707 -1.535 2.379
H -0.617 -1.830 -2.128
C -2.653 -2.593 1.035

Vibrational wavenumbers, cm⁻¹: 24, 52, 67, 92, 143, 158, 162, 170, 172, 189, 194, 205, 212, 216, 255, 274, 322, 335, 377, 597, 669, 674, 677, 698, 702, 710, 726, 763, 769, 824, 859, 860, 866, 870, 877, 911, 922, 953, 965, 1006, 1073, 1112, 1122, 1218, 1251, 1287, 1288, 1294, 1313, 1327, 1351, 1458, 1459, 1460, 1465, 1468, 1470, 1471, 1477, 1477, 1480, 1492, 3021, 3023, 3024, 3026, 3027, 3099, 3105, 3107, 3108, 3108, 3109, 3110, 3111, 3111, 3112, 3124, 3127, 3130, 3217
Zero-point energy: 653 kJ/mol
Entropy at 298.15 K (vibrations below 60 cm^-1 counted as 60): 521.3 J/(mol K)
Rotational constants (GHz): 1.690, 0.501, 0.461

CS(=O)(=O)C1CC1 (methylsulfonylcyclopropane), C4H8O2S

15
CS(=O)(=O)C1CC1 C4H8O2S
C 0.614 1.757 -0.624
H -1.271 -1.866 -0.105
C -0.696 1.131 -0.980
C -0.015 0.757 0.307
H -1.043 -1.647 1.664
H -1.595 1.721 -0.897
H -0.127 -2.905 0.790
O 1.618 -0.809 1.566
S 0.768 -0.805 0.413
C -0.570 -1.914 0.723
H -0.681 0.393 -1.768
O 1.304 -1.114 -0.882
H -0.415 1.098 1.251
H 1.480 1.423 -1.174
H 0.629 2.780 -0.284

Vibrational wavenumbers, cm⁻¹: 80, 184, 199, 230, 308, 336, 407, 509, 524, 677, 781, 792, 842, 926, 929, 970, 985, 1072, 1082, 1103, 1120, 1179, 1209, 1220, 1340, 1352, 1377, 1462, 1463, 1464, 1504, 3062, 3152, 3163, 3168, 3176, 3198, 3246, 3263
Zero-point energy: 317 kJ/mol
Entropy at 298.15 K (vibrations below 60 cm^-1 counted as 60): 354.6 J/(mol K)
Rotational constants (GHz): 3.849, 1.893, 1.762

CS(=O)(=O)[C@@H]1C[C@@H]1C(F)F, C5H8F2O2S

18
CS(=O)(=O)[C@@H]1C[C@@H]1C(F)F C5H8F2O2S
F 1.397 -1.562 2.397
H -0.653 -0.044 2.226
C 0.838 -1.213 1.209
C -0.422 0.904 0.264
H 1.681 1.351 0.732
C 0.690 1.367 1.163
H -1.391 1.370 0.366
H 0.478 2.180 1.838
F -0.000 -2.234 0.859
O 1.309 0.060 -1.472
C 0.047 0.038 1.406
H -2.163 -0.311 -1.773
H 1.618 -1.143 0.459
H -0.969 -1.559 -1.274
O -0.351 1.775 -2.158
H -0.940 -0.891 -2.935
C -1.147 -0.681 -1.888
S -0.024 0.593 -1.420

Vibrational wavenumbers, cm⁻¹: 59, 82, 134, 154, 203, 233, 258, 298, 351, 370, 427, 490, 525, 580, 608, 688, 789, 856, 863, 957, 976, 983, 1015, 1083, 1090, 1096, 1124, 1133, 1177, 1197, 1232, 1341, 1344, 1360, 1382, 1401, 1462, 1467, 1474, 1508, 3062, 3155, 3162, 3167, 3181, 3181, 3192, 3256
Zero-point energy: 354 kJ/mol
Entropy at 298.15 K (vibrations below 60 cm^-1 counted as 60): 415.6 J/(mol K)
Rotational constants (GHz): 2.128, 0.806, 0.700